Bonds broken and formed (computed, isolated molecules, 298.15 K, bond dissociation enthalpies in kJ/mol, ±2 kJ/mol):

CSC1CC(N)CO1 + ClCl (chlorine) -> CSC1CC(N)C(Cl)O1 + Cl (hydrogen chloride); broken C-H in CSC1CC(N)CO1 399, Cl-Cl in ClCl (chlorine) 242; formed C-Cl in CSC1CC(N)C(Cl)O1 352, H-Cl in Cl (hydrogen chloride) 431; ΔH 641 - 783 = -142 kJ/mol

CC(C)(C)c1nncs1 + CCl (chloromethane) -> CC(C)(C)C (neopentane) + Clc1nncs1; broken C-C in CC(C)(C)c1nncs1 437, C-Cl in CCl (chloromethane) 350; formed C-C in CC(C)(C)C (neopentane) 366, C-Cl in Clc1nncs1 393; ΔH 787 - 759 = 28 kJ/mol